Enthalpies of isomers (calculated, gas phase, 298.15 K)

C12H15NO2S (±0.011 eV)

isomer: ΔH relative to the lowest isomer listed (eV)
C=C[C@@H](N/C=C\S(C)(=O)=O)c1ccccc1: 0.000
C=C[C@@H](N/C=C/S(C)(=O)=O)c1ccccc1: 0.040

C7H10O (±0.016 eV)

CC(=O)C1=CCCC1: 0.000
C[C@@H]1CCC=C1C=O: 0.195
C=CC1=CCC[C@@H]1O: 0.661
CC(=O)CC1=CCC1: 1.133
C1=C[C@@H]([C@H]2CO2)CC1: 1.412

C8H11ClN6O2S (±0.03 eV)

OCCN(CNc1[nH]c(Cl)cc1O)c1nnsn1: 0.000
NCN(/C(=N/C1(Cl)COC1)C(N)=O)c1csnn1: 0.560

C6H9N (±0.007 eV)

CC#C/C(C)=C\N: 0.000
CC#C/C(C)=C/N: 0.106

C14H16FN3O2Si (±0.013 eV)

C[Si](C)(C)c1ccnn1/C=N/c1cccc(C(=O)O)c1F: 0.000
C[Si](C)(C)c1ccnn1/C=N\c1cccc(C(=O)O)c1F: 0.253

C6H10BrNO (±0.018 eV)

C=C(C)C[C@@H](Br)C(N)=O: 0.000
C=CC[C@@H](Br)NC(C)=O: 0.148
C=C[C@@H](Br)CNC(C)=O: 0.186
N#CCC[C@@H](Br)CCO: 0.384
COC[C@@H](Br)CCC#N: 0.832

C6H10ClNO3 (±0.009 eV)

CO/C(CCl)=N/COC(C)=O: 0.000
CO/C(CCl)=N\COC(C)=O: 0.199

C12H15N3OS (±0.012 eV)

N#C[C@@H]1C[C@@H](Oc2cn[nH]c2)[C@@H]2CCC[C@H]2S1: 0.000
N#C[C@@H]1C[C@@H](Oc2cn[nH]c2)[C@H]2CCC[C@H]2S1: 0.010
N#C[C@@H]1C[C@@H](Oc2cn[nH]c2)[C@H]2CCC[C@@H]2S1: 0.048
N#C[C@@H]1C[C@H](Oc2cn[nH]c2)[C@@H]2CCC[C@@H]2S1: 0.105